**Reaction enthalpies from bond strengths, computed (gas phase, 298.15 K, bond dissociation enthalpies in kcal/mol, from a machine-learned potential, ±0.4 kcal/mol)**

C#CCCCC + hydrogen sulfide, S → CCS + ethylacetylene, C#CCC: ΔH 3.8 kcal/mol
  broken: C-C in C#CCCCC 89.6, S-H in hydrogen sulfide, S 90.9
  formed: C-S in CCS 74.3, C-H in ethylacetylene, C#CCC 102.4